A distorted molecule: calculated positions (Å), displacements from the relaxed shape (Å), forces (eV/Å, ±0.009) and work on the way back, half of force times distance (eV); atoms in the order of the SMILES, hydrogens last

# C=C/C=C(\C(N)=O)C(=O)c1ccco1

| atom | x (Å) | y (Å) | z (Å) | dx (Å) | dy (Å) | dz (Å) | Fx (eV/Å) | Fy (eV/Å) | Fz (eV/Å) | work (eV) |
| --- | --- | --- | --- | --- | --- | --- | --- | --- | --- | --- |
| C1 | 0.610 | -2.850 | -2.181 | 0.000 | 0.000 | 0.000 | 0.175 | -0.120 | -0.192 | 0.000 |
| C2 | 1.210 | -1.748 | -1.709 | 0.000 | 0.000 | 0.000 | -1.732 | -0.059 | 1.099 | 0.000 |
| C3 | 0.448 | -0.992 | -0.651 | -0.115 | -0.045 | 0.039 | 9.472 | 4.244 | -2.688 | 0.693 |
| C4 | 1.043 | 0.159 | -0.075 | 0.000 | 0.000 | 0.000 | -2.104 | -1.955 | -0.284 | 0.000 |
| C5 | 2.382 | 0.741 | -0.446 | 0.000 | 0.000 | 0.000 | -0.118 | -0.353 | -0.203 | 0.000 |
| N6 | 3.050 | 1.355 | 0.552 | 0.000 | 0.000 | 0.000 | -0.030 | -0.008 | 0.009 | 0.000 |
| O7 | 2.823 | 0.645 | -1.580 | 0.000 | 0.000 | 0.000 | 0.034 | 0.038 | -0.030 | 0.000 |
| C8 | 0.264 | 0.734 | 1.053 | 0.000 | 0.000 | 0.000 | 0.199 | 0.135 | -0.032 | 0.000 |
| O9 | 0.799 | 1.207 | 2.049 | 0.000 | 0.000 | 0.000 | 0.000 | 0.064 | 0.151 | 0.000 |
| C10 | -1.204 | 0.748 | 1.000 | 0.000 | 0.000 | 0.000 | 0.003 | 0.010 | 0.018 | 0.000 |
| C11 | -2.097 | 1.023 | 1.993 | 0.000 | 0.000 | 0.000 | -0.015 | -0.006 | -0.020 | 0.000 |
| C12 | -3.388 | 0.960 | 1.400 | 0.000 | 0.000 | 0.000 | 0.008 | 0.006 | 0.023 | 0.000 |
| C13 | -3.182 | 0.661 | 0.090 | 0.000 | 0.000 | 0.000 | -0.027 | -0.005 | -0.024 | 0.000 |
| O14 | -1.864 | 0.526 | -0.175 | 0.000 | 0.000 | 0.000 | -0.026 | 0.004 | 0.017 | 0.000 |
| H15 | 1.076 | -3.465 | -2.936 | 0.000 | 0.000 | 0.000 | -0.026 | -0.037 | -0.030 | 0.000 |
| H16 | -0.364 | -3.156 | -1.819 | 0.000 | 0.000 | 0.000 | 0.026 | -0.016 | -0.025 | 0.000 |
| H17 | 2.173 | -1.430 | -2.077 | 0.000 | 0.000 | 0.000 | -0.109 | 0.246 | 0.244 | 0.000 |
| H18 | -0.400 | -1.322 | -0.361 | 0.000 | 0.000 | 0.000 | -5.685 | -2.181 | 1.949 | 0.000 |
| H19 | 2.616 | 1.470 | 1.453 | 0.000 | 0.000 | 0.000 | -0.031 | 0.002 | 0.035 | 0.000 |
| H20 | 3.918 | 1.802 | 0.318 | 0.000 | 0.000 | 0.000 | -0.022 | -0.005 | -0.018 | 0.000 |
| H21 | -1.839 | 1.244 | 3.013 | 0.000 | 0.000 | 0.000 | 0.004 | 0.001 | 0.007 | 0.000 |
| H22 | -4.339 | 1.120 | 1.875 | 0.000 | 0.000 | 0.000 | 0.003 | -0.002 | -0.007 | 0.000 |
| H23 | -3.844 | 0.524 | -0.746 | 0.000 | 0.000 | 0.000 | 0.001 | -0.001 | 0.004 | 0.000 |

Sum of the work: 0.693 eV. Energy above the relaxed shape: 0.644 eV